Conformers (computed, gas phase, atoms numbered as in the SMILES, hydrogens last, machine-learned potential, ±0.4 kJ/mol)

O=C(CCN[C@H]1NC[C@@H]2CCC[C@@H]2O1)c1ncnc2ncccc12:

| conformer | shape | energy above the lowest (kJ/mol) |
| --- | --- | --- |
| 1 | O1-C2-C3-C4 33°; C2-C3-C4-N5 54°; C3-C4-N5-C6 47°; C4-N5-C6-N7 154°; O1-C2-C15-N16 147°; N5 on C6 equatorial; C10 on C9 equatorial; C12 on C13 axial | 0.0 |
| 2 | O1-C2-C3-C4 -87°; C2-C3-C4-N5 -49°; C3-C4-N5-C6 -77°; C4-N5-C6-N7 174°; O1-C2-C15-N16 -145°; N5 on C6 equatorial; C10 on C9 equatorial; C12 on C13 axial | 1.3 |
| 3 | O1-C2-C3-C4 -131°; C2-C3-C4-N5 44°; C3-C4-N5-C6 -163°; C4-N5-C6-N7 76°; O1-C2-C15-N16 -139°; N5 on C6 equatorial; C10 on C9 equatorial; C12 on C13 axial | 1.5 |
| 4 | O1-C2-C3-C4 121°; C2-C3-C4-N5 -39°; C3-C4-N5-C6 -69°; C4-N5-C6-N7 -180°; O1-C2-C15-N16 147°; N5 on C6 equatorial; C10 on C9 equatorial; C12 on C13 axial | 4.7 |

C[S@](=O)[C@@H]1CC[C@@H](CC(=O)O)CC1:

| conformer | shape | energy above the lowest (kJ/mol) |
| --- | --- | --- |
| 1 | C1-S2-C4-C5 -70°; C6-C7-C8-C9 -169°; C7-C8-C9-O10 17°; C8-C9-O11-H25 -178°; S2 on C4 equatorial; C8 on C7 equatorial | 0.0 |
| 2 | C1-S2-C4-C5 -174°; C6-C7-C8-C9 -68°; C7-C8-C9-O10 -16°; C8-C9-O11-H25 178°; S2 on C4 equatorial; C8 on C7 equatorial | 0.9 |
| 3 | C1-S2-C4-C5 60°; C6-C7-C8-C9 -169°; C7-C8-C9-O10 14°; C8-C9-O11-H25 -178°; S2 on C4 equatorial; C8 on C7 equatorial | 1.7 |
| 4 | C1-S2-C4-C5 -178°; C6-C7-C8-C9 -180°; C7-C8-C9-O10 -115°; C8-C9-O11-H25 -179°; S2 on C4 equatorial; C8 on C7 equatorial | 2.2 |
| 5 | C1-S2-C4-C5 -175°; C6-C7-C8-C9 63°; C7-C8-C9-O10 0°; C8-C9-O11-H25 180°; S2 on C4 equatorial; C8 on C7 equatorial | 3.7 |